Tautomeric equilibria, calculated (gas phase, 298.15 K, from a machine-learned potential, ±2 kJ/mol)

tautomer A: tautomer B, ΔH (A to B) (kJ/mol), ΔG (A to B) (kJ/mol)
CC(=O)c1ccc(C2CC2)nc1: C=C(O)c1ccc(C2CC2)nc1, 60, 61